Computed enthalpies of isomers (gas phase, 298.15 K)

C8H16N2OS3 (±1 kJ/mol):

isomer	ΔH relative to the lowest isomer listed (kJ/mol)
CO[C@]1(S)C[C@]1(N)S[C@]1(C)SC[C@H]1N	8
CO[C@]1(S)C[C@@]1(N)S[C@]1(C)SC[C@@H]1N	4
CO[C@]1(S)C[C@]1(N)S[C@@]1(C)SC[C@@H]1N	2
CO[C@]1(S)C[C@@]1(N)S[C@]1(C)SC[C@H]1N	0

C13H21N3O3 (±1.2 kJ/mol):

isomer	ΔH relative to the lowest isomer listed (kJ/mol)
CCc1nnoc1CO[C@H]1NC[C@@H]2[C@H]1CCC[C@H]2O	14
CCc1nnoc1CO[C@H]1NC[C@H]2[C@@H]1CCC[C@@H]2O	8
CCc1nnoc1CO[C@H]1NC[C@H]2[C@@H]1CCC[C@H]2O	8
CCc1nnoc1CO[C@H]1NC[C@H]2[C@H]1CCC[C@@H]2O	0

C12H16 (±2 kJ/mol):

isomer	ΔH relative to the lowest isomer listed (kJ/mol)
Cc1ccc(CCC2CC2)cc1	45
CCc1ccc(C2CCC2)cc1	38
CC(C)[C@H]1C[C@@H]1c1ccccc1	35
C=CCCCc1ccc(C)cc1	19
C=Cc1ccc(C(C)(C)C)cc1	4
C=C(C)c1ccc(C(C)C)cc1	0